Relaxed molecules: computed positions (Å); atoms in the order of the SMILES, hydrogens last

13
C4H3ClF3NO
N -2.060 1.199 1.865
C -1.263 0.381 1.694
C -0.265 -0.662 1.456
C 0.127 -0.715 -0.009
Cl 1.226 -2.092 -0.252
O 0.771 0.497 -0.314
C 0.602 0.962 -1.576
F 1.281 2.082 -1.679
F 1.037 0.104 -2.493
F -0.681 1.205 -1.842
H 0.625 -0.462 2.050
H -0.669 -1.627 1.754
H -0.731 -0.873 -0.656

Bonds of each atom but hydrogen, with their lengths:
N1: C2 1.155
C2: N1 1.155, C3 1.463
C3: C2 1.463, C4 1.517, H11 1.089, H12 1.088
C4: C3 1.517, Cl5 1.778, O6 1.406, H13 1.086
Cl5: C4 1.778
O6: C4 1.406, C7 1.356
C7: O6 1.356, F8 1.314, F9 1.329, F10 1.333
F8: C7 1.314
F9: C7 1.329
F10: C7 1.333

Triple bond: N1#C2

SMILES: N#CC[C@H](Cl)OC(F)(F)F

---

18
C7H6F2O3
C 1.876 -0.467 2.735
C 1.395 -0.454 1.484
C 0.046 0.003 1.221
C -0.571 0.104 0.026
C 0.080 -0.298 -1.236
O 0.902 -1.190 -1.333
C -0.254 0.481 -2.524
O -0.910 1.483 -2.538
O 0.307 -0.058 -3.600
C -1.984 0.622 -0.060
F -2.708 -0.236 -0.833
F -2.554 0.627 1.170
H 1.267 -0.150 3.572
H 2.881 -0.798 2.946
H 2.004 -0.790 0.660
H -0.517 0.328 2.087
H 0.819 -0.823 -3.290
H -2.074 1.613 -0.488

Bonds of each atom but hydrogen, with their lengths:
C1: C2 1.340, H13 1.083, H14 1.079
C2: C1 1.340, C3 1.448, H15 1.078
C3: C2 1.448, C4 1.349, H16 1.083
C4: C3 1.349, C5 1.476, C10 1.507
C5: C4 1.476, O6 1.217, C7 1.542
O6: C5 1.217
C7: C5 1.542, O8 1.198, O9 1.328
O8: C7 1.198
O9: C7 1.328, H17 0.971
C10: C4 1.507, F11 1.363, F12 1.356, H18 1.083
F11: C10 1.363
F12: C10 1.356

Double bonds: C1=C2, C3=C4, C5=O6, C7=O8

SMILES: C=C/C=C(\C(=O)C(=O)O)C(F)F

---

31
C10H20Si
C 2.249 3.080 -2.659
C 1.186 2.868 -1.885
C 0.426 1.582 -1.815
C 0.477 0.957 -0.420
C -0.340 -0.337 -0.312
C -1.799 -0.083 -0.521
C -2.612 -0.791 -1.308
Si -0.065 -1.216 1.345
C -1.002 -2.831 1.335
C -0.674 -0.132 2.741
C 1.761 -1.556 1.561
H 2.769 4.027 -2.657
H 2.622 2.307 -3.318
H 0.841 3.666 -1.235
H 0.833 0.876 -2.544
H -0.619 1.752 -2.087
H 0.105 1.681 0.311
H 1.522 0.766 -0.162
H 0.003 -1.038 -1.084
H -2.220 0.742 0.051
H -2.238 -1.617 -1.899
H -3.665 -0.563 -1.380
H -0.670 -3.472 0.517
H -0.850 -3.375 2.269
H -2.072 -2.662 1.212
H -0.524 -0.626 3.703
H -0.138 0.818 2.771
H -1.738 0.084 2.641
H 1.939 -2.124 2.475
H 2.342 -0.636 1.624
H 2.151 -2.144 0.728

Bonds of each atom but hydrogen, with their lengths:
C1: C2 1.332, H12 1.080, H13 1.082
C2: C1 1.332, C3 1.495, H14 1.086
C3: C2 1.495, C4 1.529, H15 1.093, H16 1.093
C4: C3 1.529, C5 1.534, H17 1.094, H18 1.093
C5: C4 1.534, C6 1.496, Si8 1.896, H19 1.098
C6: C5 1.496, C7 1.335, H20 1.089
C7: C6 1.335, H21 1.082, H22 1.080
Si8: C5 1.896, C9 1.867, C10 1.869, C11 1.870
C9: Si8 1.867, H23 1.091, H24 1.092, H25 1.090
C10: Si8 1.869, H26 1.092, H27 1.091, H28 1.090
C11: Si8 1.870, H29 1.091, H30 1.090, H31 1.092

Double bonds: C1=C2, C6=C7

SMILES: C=CCC[C@H](C=C)[Si](C)(C)C

---

25
C5H14O4SSi
C 1.524 0.618 -3.079
O 1.107 1.794 -2.358
S -0.428 1.892 -2.033
O -1.182 1.488 -3.159
O -0.594 3.153 -1.419
O -0.614 0.744 -0.979
C -0.005 0.952 0.331
Si -0.319 -0.624 1.332
C 0.435 -2.046 0.393
C -2.157 -0.846 1.514
C 0.512 -0.390 2.984
H 1.002 0.563 -4.030
H 2.590 0.742 -3.229
H 1.324 -0.272 -2.486
H -0.454 1.839 0.781
H 1.060 1.147 0.196
H 1.508 -1.906 0.256
H 0.289 -2.989 0.922
H -0.025 -2.142 -0.592
H -2.636 -0.896 0.536
H -2.390 -1.768 2.050
H -2.603 -0.017 2.065
H 1.588 -0.249 2.873
H 0.357 -1.264 3.617
H 0.113 0.476 3.513

Bonds of each atom but hydrogen, with their lengths:
C1: O2 1.441, H12 1.086, H13 1.084, H14 1.088
O2: C1 1.441, S3 1.572
S3: O2 1.572, O4 1.414, O5 1.412, O6 1.570
O4: S3 1.414
O5: S3 1.412
O6: S3 1.570, C7 1.460
C7: O6 1.460, Si8 1.893, H15 1.091, H16 1.091
Si8: C7 1.893, C9 1.863, C10 1.860, C11 1.864
C9: Si8 1.863, H17 1.091, H18 1.091, H19 1.091
C10: Si8 1.860, H20 1.090, H21 1.092, H22 1.091
C11: Si8 1.864, H23 1.091, H24 1.090, H25 1.090

Double bonds: S3=O4, S3=O5

SMILES: COS(=O)(=O)OC[Si](C)(C)C

---

15
C3H9NOSi
C 1.117 0.582 1.821
C 0.286 0.955 0.622
O 0.630 1.830 -0.148
C -0.962 0.154 0.386
Si -0.628 -1.132 -0.946
N -0.202 -0.251 -2.340
H 1.344 -0.485 1.794
H 0.547 0.769 2.731
H 2.036 1.160 1.833
H -1.744 0.811 0.005
H -1.302 -0.340 1.295
H -1.835 -1.943 -1.194
H 0.414 -2.052 -0.424
H 0.024 -0.688 -3.216
H 0.275 0.629 -2.218

Bonds of each atom but hydrogen, with their lengths:
C1: C2 1.506, H7 1.091, H8 1.090, H9 1.086
C2: C1 1.506, O3 1.215, C4 1.502
O3: C2 1.215
C4: C2 1.502, Si5 1.881, H10 1.090, H11 1.089
Si5: C4 1.881, N6 1.703, H12 1.475, H13 1.485
N6: Si5 1.703, H14 1.005, H15 1.008

Double bond: C2=O3

SMILES: CC(=O)C[SiH2]N

---

20
C6H11FOS
C 0.621 -1.130 -1.018
C -0.456 -1.220 0.055
C -1.618 -2.089 -0.409
C -0.986 0.169 0.446
C 0.105 1.051 0.972
S 0.757 0.922 2.454
O 0.485 1.933 0.017
C 1.568 2.780 0.281
F 2.733 2.106 0.057
H 1.483 -0.553 -0.682
H 0.970 -2.125 -1.290
H 0.228 -0.653 -1.918
H -0.021 -1.660 0.955
H -2.079 -1.667 -1.304
H -1.273 -3.093 -0.653
H -2.384 -2.171 0.361
H -1.439 0.646 -0.425
H -1.739 0.056 1.224
H 1.493 3.589 -0.438
H 1.556 3.113 1.315

Bonds of each atom but hydrogen, with their lengths:
C1: C2 1.523, H10 1.090, H11 1.089, H12 1.092
C2: C1 1.523, C3 1.523, C4 1.537, H13 1.092
C3: C2 1.523, H14 1.092, H15 1.089, H16 1.089
C4: C2 1.537, C5 1.498, H17 1.092, H18 1.089
C5: C4 1.498, S6 1.624, O7 1.354
S6: C5 1.624
O7: C5 1.354, C8 1.400
C8: O7 1.400, F9 1.364, H19 1.085, H20 1.086
F9: C8 1.364

Double bond: C5=S6

SMILES: CC(C)CC(=S)OCF

---

20
C8H9FO2
O 1.507 3.872 2.018
C 0.668 4.019 1.163
O 0.195 5.235 0.814
C 0.035 2.949 0.377
C 0.378 1.667 0.585
C -0.190 0.555 -0.138
C 0.171 -0.723 0.091
C -0.389 -1.849 -0.623
C -0.030 -3.117 -0.387
C -0.588 -4.295 -1.107
F -1.523 -3.909 -2.049
H 0.656 5.871 1.375
H -0.702 3.236 -0.360
H 1.125 1.458 1.342
H -0.938 0.771 -0.892
H 0.920 -0.932 0.848
H -1.134 -1.644 -1.382
H 0.716 -3.342 0.369
H 0.201 -4.841 -1.628
H -1.078 -4.981 -0.414

Bonds of each atom but hydrogen, with their lengths:
O1: C2 1.207
C2: O1 1.207, O3 1.351, C4 1.471
O3: C2 1.351, H12 0.965
C4: C2 1.471, C5 1.343, H13 1.081
C5: C4 1.343, C6 1.443, H14 1.084
C6: C5 1.443, C7 1.348, H15 1.084
C7: C6 1.348, C8 1.446, H16 1.085
C8: C7 1.446, C9 1.339, H17 1.083
C9: C8 1.339, C10 1.489, H18 1.086
C10: C9 1.489, F11 1.382, H19 1.092, H20 1.091
F11: C10 1.382

Double bonds: O1=C2, C4=C5, C6=C7, C8=C9

SMILES: O=C(O)/C=C/C=C/C=C/CF

---

26
C10H12ClNO2
C 0.341 -2.344 0.197
O -0.758 -1.948 0.997
C -0.374 -1.245 2.146
N 0.229 0.031 1.870
C 1.548 0.256 2.111
O 2.131 1.292 1.865
C -0.564 1.075 1.226
C -0.471 1.050 -0.279
C 0.602 1.665 -0.926
C 0.721 1.611 -2.310
C -0.247 0.940 -3.047
Cl -0.102 0.863 -4.771
C -1.328 0.330 -2.426
C -1.433 0.391 -1.041
H -0.065 -2.918 -0.629
H 1.032 -2.971 0.770
H 0.879 -1.481 -0.200
H 0.340 -1.824 2.741
H -1.291 -1.102 2.713
H 2.046 -0.609 2.573
H -0.206 2.029 1.607
H -1.599 0.935 1.540
H 1.354 2.172 -0.338
H 1.551 2.082 -2.814
H -2.071 -0.182 -3.019
H -2.262 -0.098 -0.550

Bonds of each atom but hydrogen, with their lengths:
C1: O2 1.416, H15 1.085, H16 1.095, H17 1.092
O2: C1 1.416, C3 1.401
C3: O2 1.401, N4 1.438, H18 1.095, H19 1.088
N4: C3 1.438, C5 1.360, C7 1.461
C5: N4 1.360, O6 1.214, H20 1.100
O6: C5 1.214
C7: N4 1.461, C8 1.508, H21 1.088, H22 1.091
C8: C7 1.508, C9 1.396, C14 1.393
C9: C8 1.396, C10 1.390, H23 1.081
C10: C9 1.390, C11 1.389, H24 1.079
C11: C10 1.389, Cl12 1.732, C13 1.388
Cl12: C11 1.732
C13: C11 1.388, C14 1.390, H25 1.080
C14: C8 1.393, C13 1.390, H26 1.080

Double bond: C5=O6
Aromatic bonds: C8:C9, C8:C14, C9:C10, C10:C11, C11:C13, C13:C14

SMILES: COCN(C=O)Cc1ccc(Cl)cc1